Reaction enthalpies from bond strengths, computed (isolated molecules, 298.15 K, bond dissociation enthalpies in kJ/mol, machine-learned potential, ±2 kJ/mol):

C#CC1CC(C(C)=O)CO1 + chlorine, ClCl → C#CC1CC(Cl)CO1 + acetyl chloride, CC(=O)Cl: ΔH -116 kJ/mol
  broken: C-C in C#CC1CC(C(C)=O)CO1 339, Cl-Cl in chlorine, ClCl 242
  formed: C-Cl in C#CC1CC(Cl)CO1 345, C-Cl in acetyl chloride, CC(=O)Cl 352

C[Si](C)(C)C(O)CCF + ammonia, N → NF + CCC(O)[Si](C)(C)C: ΔH 209 kJ/mol
  broken: F-C in C[Si](C)(C)C(O)CCF 473, N-H in ammonia, N 449
  formed: F-N in NF 292, C-H in CCC(O)[Si](C)(C)C 421

N#CC1CC(C(F)(F)F)C(=O)O1 + chloromethane, CCl → methane, C + N#CC1OC(=O)C(C(F)(F)F)C1Cl: ΔH 1 kJ/mol
  broken: H-C in N#CC1CC(C(F)(F)F)C(=O)O1 424, C-Cl in chloromethane, CCl 350
  formed: H-C in methane, C 438, C-Cl in N#CC1OC(=O)C(C(F)(F)F)C1Cl 335

COC(=O)CO + hydrogen peroxide, OO → water, O + COC(=O)C(O)O: ΔH -286 kJ/mol
  broken: H-C in COC(=O)CO 355, O-O in hydrogen peroxide, OO 210
  formed: H-O in water, O 496, C-O in COC(=O)C(O)O 355

OCC1CCN(Cl)CC1 + water, O → OC1CCN(Cl)CC1 + methanol, CO: ΔH 49 kJ/mol
  broken: C-C in OCC1CCN(Cl)CC1 355, O-H in water, O 496
  formed: C-O in OC1CCN(Cl)CC1 400, C-H in methanol, CO 402

COCOC(=O)C(N)OC(C)=O + water, O → methyl hydroperoxide, COO + COC(=O)C(N)OC(C)=O: ΔH 269 kJ/mol
  broken: O-C in COCOC(=O)C(N)OC(C)=O 375, O-H in water, O 496
  formed: O-O in methyl hydroperoxide, COO 184, C-H in COC(=O)C(N)OC(C)=O 418